Reaction enthalpies from bond strengths (computed, gas phase, 298.15 K, bond dissociation enthalpies in kJ/mol, ±2 kJ/mol)

OCc1cscc1F + ammonia (N) → Nc1cscc1CO + hydrogen fluoride (F); broken C-F in OCc1cscc1F 526, N-H in ammonia (N) 449; formed C-N in Nc1cscc1CO 449, F-H in hydrogen fluoride (F) 570; ΔH 975 - 1019 = -44 kJ/mol

Oc1cscc1Cc1ccccc1 + methane (C) → ethylbenzene (CCc1ccccc1) + Oc1ccsc1; broken C-C in Oc1cscc1Cc1ccccc1 401, C-H in methane (C) 438; formed C-C in ethylbenzene (CCc1ccccc1) 324, C-H in Oc1ccsc1 486; ΔH 839 - 810 = 29 kJ/mol

Sc1ccsc1 + hydrogen ([H][H]) → hydrogen sulfide (S) + thiophene (c1ccsc1); broken S-C in Sc1ccsc1 374, H-H in hydrogen ([H][H]) 435; formed S-H in hydrogen sulfide (S) 380, C-H in thiophene (c1ccsc1) 483; ΔH 809 - 863 = -54 kJ/mol